**Vibrations of C[C@H]1C[C@@]1(C#N)NS(=O)(=O)c1cc(/C=C\c2ccncn2)c[nH]1, C15H15N5O2S, computed (isolated molecules, harmonic)**

Frequencies (harmonic, cm-1): 16, 26, 33, 48, 66, 92, 114, 118, 125, 148, 160, 171, 186, 215, 220, 251, 272, 307, 338, 349, 360, 376, 406, 432, 462, 470, 518, 525, 554, 557, 565, 574, 592, 616, 647, 656, 672, 685, 737, 751, 768, 806, 818, 822, 846, 856, 863, 903, 911, 938, 975, 989, 992, 994, 995, 1005, 1027, 1048, 1081, 1097, 1098, 1120, 1141, 1145, 1183, 1189, 1192, 1207, 1210, 1252, 1263, 1284, 1325, 1327, 1337, 1385, 1394, 1408, 1414, 1437, 1438, 1446, 1479, 1487, 1488, 1503, 1507, 1510, 1588, 1599, 1625, 1690, 2277, 3054, 3130, 3150, 3151, 3154, 3173, 3183, 3184, 3186, 3234, 3250, 3254, 3270, 3558, 3654
Zero-point energy: 763.7 kJ/mol
Entropy at 298.15 K (vibrations below 60 cm^-1 counted as 60): 624.4 J/(mol K)
Rotational constants (GHz): 0.489, 0.141, 0.119